# Computed bond dissociation enthalpies (isolated molecules, 298.15 K, ±2 kJ/mol)

## C=CCC1CC1C=CC1CC1

bond: radicals formed; bond dissociation enthalpy (kJ/mol)
C-H: [CH]=CCC1CC1C=CC1CC1 + [H]; 469.8
C-C: [CH]=CC1CC1CC=C + [CH]1CC1; 468.8
C-C: C=CCC1[CH]C1 + [CH]=CC1CC1; 466.3
C-H: C=CCC1CC1C=CC1[CH]C1 + [H]; 460.4
C-H: C=CCC1[CH]C1C=CC1CC1 + [H]; 458.0
C-H: C=CCC1CC1C=[C]C1CC1 + [H]; 456.0
C-H: C=[C]CC1CC1C=CC1CC1 + [H]; 453.7
C-H: C=CCC1CC1[C]=CC1CC1 + [H]; 452.2
C-H: C=CC[C]1CC1C=CC1CC1 + [H]; 447.2
C-C: [CH]=C + [CH2]C1CC1C=CC1CC1; 412.2
C-H: C=CCC1C[C]1C=CC1CC1 + [H]; 396.0
C-H: C=CCC1CC1C=C[C]1CC1 + [H]; 394.3
C-C: [CH2]C=C + [CH]1CC1C=CC1CC1; 357.1
C-H: C=C[CH]C1CC1C=CC1CC1 + [H]; 352.3

## C=CCC1CC1C=C[N+](=O)[O-]

C-H: C=CCC1CC1C=[C][N+](=O)[O-] + [H]; 494.7
C-C: C=CCC1[CH]C1 + [CH]=C[N+](=O)[O-]; 487.2
C-H: [CH]=CCC1CC1C=C[N+](=O)[O-] + [H]; 469.0
C-H: C=CCC1[CH]C1C=C[N+](=O)[O-] + [H]; 458.9
C-H: C=[C]CC1CC1C=C[N+](=O)[O-] + [H]; 456.9
C-H: C=CCC1CC1[C]=C[N+](=O)[O-] + [H]; 456.3
C-H: C=CC[C]1CC1C=C[N+](=O)[O-] + [H]; 447.0
C-C: [CH]=C + [CH2]C1CC1C=C[N+](=O)[O-]; 413.7
C-H: C=CCC1C[C]1C=C[N+](=O)[O-] + [H]; 398.3
C-C: [CH2]C=C + O=[N+]([O-])C=CC1[CH]C1; 357.2
C-H: C=C[CH]C1CC1C=C[N+](=O)[O-] + [H]; 357.1
C-N: [CH]=CC1CC1CC=C + O=[N+][O-]; 313.2

## C=CCC=CC1CC1CCl

C-H: [CH]=CCC=CC1CC1CCl + [H]; 465.1
C-C: [CH]=CCC=C + ClCC1[CH]C1; 464.2
C-H: C=CCC=CC1[CH]C1CCl + [H]; 455.5
C-H: C=CC[C]=CC1CC1CCl + [H]; 454.1
C-H: C=[C]CC=CC1CC1CCl + [H]; 453.5
C-H: C=CCC=CC1C[C]1CCl + [H]; 450.0
C-H: C=CCC=[C]C1CC1CCl + [H]; 449.7
C-C: C=CCC=CC1[CH]C1 + [CH2]Cl; 409.3
C-H: C=CCC=CC1CC1[CH]Cl + [H]; 405.6
C-H: C=CCC=C[C]1CC1CCl + [H]; 398.6
C-C: [CH2]C=C + [CH]=CC1CC1CCl; 365.6
C-C: [CH]=C + [CH2]C=CC1CC1CCl; 358.6
C-Cl: [CH2]C1CC1C=CCC=C + [Cl]; 346.4
C-H: C=C[CH]C=CC1CC1CCl + [H]; 323.6

## CC#CC1CC1C=CCC

C-C: [C]#CC + CCC=CC1[CH]C1; 560.7
C-C: [CH3] + [C]#CC1CC1C=CCC; 513.4
C-C: CC#CC1[CH]C1 + [CH]=CCC; 466.4
C-H: CC#CC1[CH]C1C=CCC + [H]; 462.0
C-H: CC#CC1CC1C=[C]CC + [H]; 454.6
C-H: CC#CC1CC1[C]=CCC + [H]; 452.8
C-H: [CH2]CC=CC1CC1C#CC + [H]; 424.8
C-C: [CH]=CC1CC1C#CC + [CH2]C; 421.0
C-H: CC#C[C]1CC1C=CCC + [H]; 411.9
C-H: CC#CC1C[C]1C=CCC + [H]; 404.1
C-H: [CH2]C#CC1CC1C=CCC + [H]; 376.0
C-H: CC#CC1CC1C=C[CH]C + [H]; 358.7
C-C: [CH2]C=CC1CC1C#CC + [CH3]; 309.6